## Bond strengths of FC1CCCC1S, calculated (isolated molecules, 298.15 K, from a machine-learned potential, ±0.019 eV)

bond: radicals formed | bond dissociation enthalpy (eV)
- C-F: fluorine atom ([F]) + SC1[CH]CCC1 | 4.862
- C-H: FC1[CH]CCC1S + hydrogen atom ([H]) | 4.241
- C-H: F[C]1CCCC1S + hydrogen atom ([H]) | 4.222
- C-H: FC1C[CH]CC1S + hydrogen atom ([H]) | 4.204
- C-H: FC1CC[CH]C1S + hydrogen atom ([H]) | 4.165
- C-H: FC1CCC[C]1S + hydrogen atom ([H]) | 3.938
- S-H: FC1CCCC1[S] + hydrogen atom ([H]) | 3.802
- C-S: FC1[CH]CCC1 + sulfanyl radical ([SH]) | 3.137